Calculated positions (Å), relaxed molecules. Atoms in no particular order

atom  x (Å)  y (Å)  z (Å)
H1    -0.59  -2.64  1.14
C2    -0.51  1.13   2.48
C3    -0.10  1.35   1.05
H4    2.64   -1.45  -1.38
H5    -1.75  2.72   0.63
C6    -0.74  2.52   0.27
H7    0.12   1.75   -1.59
C8    -0.66  0.39   -0.04
H9    -1.60  1.07   2.57
H10   -1.65  1.68   -1.63
H11   -0.57  -1.17  -2.89
H12   -1.52  -2.20  -1.83
H13   -0.10  0.20   2.87
H14   -1.67  0.08   0.26
C15   -0.51  -1.88  -2.07
H16   -0.17  1.94   3.12
C17   -0.78  1.62   -0.98
H18   0.94   -3.25  0.51
H19   0.93   -1.93  1.68
C20   2.06   -0.59  -1.05
H21   0.04   -2.75  -2.43
H22   2.06   0.14   -1.86
H23   -0.19  3.46   0.21
H24   2.59   -0.14  -0.21
Si25  0.33   -1.11  -0.59
C26   0.41   -2.35  0.81
H27   0.98   1.41   0.97

Bonds of each atom but hydrogen, with their lengths:
C2: C3 1.50, H9 1.10, H13 1.09, H16 1.09
C3: C2 1.50, C6 1.54, C8 1.56, H27 1.08
C6: C3 1.54, H5 1.09, C17 1.54, H23 1.09
C8: C3 1.56, H14 1.10, C17 1.55, Si25 1.88
C15: H11 1.09, H12 1.09, H21 1.09, Si25 1.87
C17: C6 1.54, H7 1.09, C8 1.55, H10 1.09
C20: H4 1.09, H22 1.09, H24 1.09, Si25 1.86
Si25: C8 1.88, C15 1.87, C20 1.86, C26 1.87
C26: H1 1.09, H18 1.09, H19 1.10, Si25 1.87

SMILES: C[C@@H]1CC[C@H]1[Si](C)(C)C

Atoms in the order of the SMILES: C2, C3, C6, C17, C8, Si25, C26, C15, C20


atom  x (Å)  y (Å)  z (Å)
H1    -1.69  1.07   1.33
H2    3.05   0.09   -1.30
H3    -0.98  2.19   0.19
C4    0.30   -0.68  1.30
C5    1.47   -1.41  1.27
C6    2.28   -0.13  -0.57
O7    -1.89  -0.24  -1.73
C8    2.47   -1.16  0.35
H9    3.38   -1.74  0.35
C10   1.11   0.62   -0.56
Br11  1.71   -2.80  2.53
C12   -1.18  1.13   0.36
H13   -0.47  -0.90  2.03
H14   -3.99  0.88   -1.48
B15   -2.20  0.67   -0.76
H16   0.97   1.42   -1.27
H17   -1.00  -0.57  -1.66
O18   -3.45  1.21   -0.76
C19   0.10   0.36   0.38

Bonds of each atom but hydrogen, with their lengths:
C4: C5 1.38, H13 1.08, C19 1.40
C5: C4 1.38, C8 1.38, Br11 1.89
C6: H2 1.08, C8 1.39, C10 1.39
O7: B15 1.37, H17 0.95
C8: C5 1.38, C6 1.39, H9 1.08
C10: C6 1.39, H16 1.08, C19 1.40
Br11: C5 1.89
C12: H1 1.10, H3 1.09, B15 1.58, C19 1.49
B15: O7 1.37, C12 1.58, O18 1.36
O18: H14 0.96, B15 1.36
C19: C4 1.40, C10 1.40, C12 1.49

Aromatic bonds: C4:C5, C4:C19, C5:C8, C6:C8, C6:C10, C10:C19

SMILES: OB(O)Cc1cccc(Br)c1

Atoms in the order of the SMILES: O18, B15, O7, C12, C19, C10, C6, C8, C5, Br11, C4